Conformers of COc1cnccc1CCO, computed (gas phase, atoms numbered as in the SMILES, hydrogens last, ±0.004 eV):

| conformer | shape | relative energy (eV) |
| --- | --- | --- |
| 1 | C1-O2-C3-C4 -1°; C7-C8-C9-C10 -98°; C8-C9-C10-O11 63°; C9-C10-O11-H22 -62° | 0.000 |
| 2 | C1-O2-C3-C4 -2°; C7-C8-C9-C10 -99°; C8-C9-C10-O11 179°; C9-C10-O11-H22 68° | 0.043 |